A distorted molecule: calculated positions (nm) and forces (kJ/mol/nm, ±9); atoms in the order of the SMILES, hydrogens last

CC(=O)NC(=O)CCC(=O)c1ccncc1

Energy above the relaxed shape: 120.3 kJ/mol

atom x y z Fx Fy Fz
C1 -0.2606 0.3499 0.0609 430 1055 -817
C2 -0.1380 0.4086 -0.0199 -1614 -15838 10537
O3 -0.1339 0.4980 -0.0775 874 13612 -8868
N4 -0.0225 0.3180 -0.0047 121 1110 -719
C5 -0.0009 0.1987 0.0606 -267 364 -135
O6 -0.0844 0.1420 0.1277 -3 -123 79
C7 0.1403 0.1453 0.0460 36 -32 22
C8 0.1418 -0.0055 0.0613 -7 12 16
C9 0.0683 -0.0722 -0.0528 -7 22 -19
O10 0.0230 -0.0068 -0.1445 10 -32 0
C11 0.0530 -0.2210 -0.0511 23 27 35
C12 0.1029 -0.3007 0.0515 -9 -14 -12
C13 0.0839 -0.4384 0.0441 -12 7 1
N14 0.0202 -0.4991 -0.0560 9 -4 0
C15 -0.0273 -0.4213 -0.1539 -13 -1 -6
C16 -0.0137 -0.2833 -0.1562 -1 -32 -9
H17 -0.2401 0.3410 0.1673 197 123 -105
H18 -0.3395 0.4221 0.0424 -284 -74 155
H19 -0.2896 0.2509 0.0267 181 79 -168
H20 0.0526 0.3551 -0.0608 331 -273 45
H21 0.1820 0.1748 -0.0501 -2 -1 -3
H22 0.2006 0.1913 0.1245 -2 -7 -8
H23 0.2442 -0.0434 0.0642 -1 -2 -5
H24 0.0939 -0.0341 0.1550 2 5 -9
H25 0.1551 -0.2585 0.1361 -3 3 -6
H26 0.1214 -0.5028 0.1225 7 2 3
H27 -0.0788 -0.4725 -0.2342 3 1 1
H28 -0.0535 -0.2240 -0.2372 -5 7 -2